**Conformers (computed, isolated molecules, atoms numbered as in the SMILES, hydrogens last, from a machine-learned potential, ±0.4 kJ/mol)**

COC(=O)/C(=C/NC(C)=O)C1CC1

conformer: shape, ΔE (kJ/mol)
1: C1-O2-C3-O4 -2°; O2-C3-C5-C6 -8°; C5-C6-N7-C8 -180°; C6-N7-C8-C9 -177°; C3-C5-C11-C12 -128°, 0.00
2: C1-O2-C3-O4 -1°; O2-C3-C5-C6 -6°; C5-C6-N7-C8 -180°; C6-N7-C8-C9 -179°; C3-C5-C11-C12 -128°, 0.11
3: C1-O2-C3-O4 0°; O2-C3-C5-C6 172°; C5-C6-N7-C8 179°; C6-N7-C8-C9 -1°; C3-C5-C11-C12 -130°, 2.31
4: C1-O2-C3-O4 0°; O2-C3-C5-C6 170°; C5-C6-N7-C8 179°; C6-N7-C8-C9 178°; C3-C5-C11-C12 -130°, 2.56
5: C1-O2-C3-O4 -1°; O2-C3-C5-C6 -7°; C5-C6-N7-C8 180°; C6-N7-C8-C9 -1°; C3-C5-C11-C12 -128°, 3.54

COC(=O)/C(=C\NC(C)=O)C1CC1

1: C1-O2-C3-O4 0°; O2-C3-C5-C6 -177°; C5-C6-N7-C8 -179°; C6-N7-C8-C9 178°; C3-C5-C11-C12 81°; hydrogen bond N7-H···O4 1.92 Å, 0.00
2: C1-O2-C3-O4 0°; O2-C3-C5-C6 180°; C5-C6-N7-C8 180°; C6-N7-C8-C9 -179°; C3-C5-C11-C12 -38°; hydrogen bond N7-H···O4 1.91 Å, 7.93
3: C1-O2-C3-O4 0°; O2-C3-C5-C6 -178°; C5-C6-N7-C8 -179°; C6-N7-C8-C9 0°; C3-C5-C11-C12 151°; hydrogen bond N7-H···O4 1.94 Å, 12.46
4: C1-O2-C3-O4 0°; O2-C3-C5-C6 -3°; C5-C6-N7-C8 179°; C6-N7-C8-C9 180°; C3-C5-C11-C12 -82°, 14.13

CC(=O)N[C@H]1CCCC[C@@H]1S

1: C1-C2-N4-C5 171°; C2-N4-C5-C6 77°; C9-C10-S11-H26 -69°; N4 on C5 equatorial; S11 on C10 equatorial, 0.00
2: C1-C2-N4-C5 173°; C2-N4-C5-C6 78°; C9-C10-S11-H26 59°; N4 on C5 equatorial; S11 on C10 equatorial, 2.44
3: C1-C2-N4-C5 -178°; C2-N4-C5-C6 -66°; C9-C10-S11-H26 167°; N4 on C5 equatorial; S11 on C10 equatorial, 2.99
4: C1-C2-N4-C5 180°; C2-N4-C5-C6 161°; C9-C10-S11-H26 167°; N4 on C5 axial; S11 on C10 axial, 5.51
5: C1-C2-N4-C5 180°; C2-N4-C5-C6 163°; C9-C10-S11-H26 -55°; N4 on C5 axial; S11 on C10 axial, 8.58